A distorted molecule, calculated positions (Å), displacements from the relaxed shape (Å), forces (eV/Å, ±0.009) and work on the way back, half of force times distance (eV). Atoms in the order of the SMILES, hydrogens last

C=C[C@H](S/C=C/[S@@](C)=O)C1CC1

atom x y z dx dy dz Fx Fy Fz work
C1 0.916 2.261 0.558 0.022 0.026 -0.002 0.777 -2.749 -0.597 0.027
C2 1.274 0.941 0.719 -0.032 -0.044 -0.054 1.190 2.859 4.758 0.210
C3 1.326 -0.122 -0.256 -0.006 -0.053 0.025 -2.548 3.117 -2.284 0.104
S4 0.132 -1.362 0.016 0.041 0.012 -0.055 -1.234 -1.032 0.482 0.045
C5 -1.312 -0.381 0.021 0.056 0.054 0.011 -1.433 -8.254 0.363 0.261
C6 -2.538 -0.967 0.116 0.063 -0.023 0.093 -0.115 -0.299 -1.729 0.081
S7 -3.877 0.310 -0.107 0.083 0.122 -0.003 -4.890 -12.210 0.176 0.948
C8 -4.625 -0.071 1.507 0.011 0.039 -0.029 -0.334 -1.036 1.613 0.045
O9 -3.348 1.528 -0.043 0.042 -0.029 0.038 5.069 10.997 0.587 0.042
C10 2.591 -0.681 -0.455 -0.075 0.079 -0.082 1.912 -2.291 3.672 0.313
C11 3.663 -0.112 -1.255 -0.057 0.040 -0.003 3.370 2.126 -0.255 0.053
C12 2.941 -1.277 -1.698 -0.109 0.160 -0.043 4.732 -6.773 1.459 0.831
H13 0.963 3.037 1.303 0.078 0.071 -0.051 0.040 -0.230 0.168 0.011
H14 0.671 2.513 -0.453 0.123 -0.041 -0.038 -0.474 0.552 -0.364 0.034
H15 1.728 0.669 1.806 0.094 -0.008 0.046 -1.274 0.366 -2.493 0.119
H16 1.040 0.313 -1.232 -0.040 -0.050 0.020 -0.064 0.194 0.140 0.002
H17 -1.317 0.568 0.039 -0.056 -0.079 0.059 0.720 6.988 0.169 0.291
H18 -2.770 -2.078 -0.159 0.073 -0.079 -0.190 0.401 2.159 0.940 0.160
H19 -3.939 0.160 2.366 -0.066 0.010 0.100 -0.091 -0.383 -1.015 0.050
H20 -5.500 0.538 1.746 0.008 0.008 0.105 -0.102 0.117 -0.677 0.035
H21 -4.961 -1.160 1.588 -0.038 -0.004 -0.034 0.643 1.383 -0.343 0.009
H22 2.893 -1.260 0.448 -0.110 -0.041 -0.100 0.090 0.459 -0.725 -0.022
H23 4.795 -0.158 -0.930 0.050 0.035 -0.013 -2.626 0.070 -0.682 0.060
H24 3.387 0.754 -1.832 -0.066 0.008 -0.041 0.231 0.532 0.183 0.009
H25 3.651 -2.385 -1.426 0.028 -0.036 0.169 -2.337 3.222 -1.344 0.204
H26 2.354 -1.403 -2.515 0.021 -0.003 -0.053 -1.653 0.115 -2.206 -0.041

Sum of the work: 3.881 eV. Energy above the relaxed shape: 3.855 eV